## Enthalpies of isomers of C11H19ClFNO (calculated, gas phase, 298.15 K, from a machine-learned potential, ±0.011 eV)

| isomer | relative enthalpy (eV) |
| --- | --- |
| N[C@]1(F)CC[C@H]2CCCC[C@@H]2[C@H]1[C@@H](O)Cl | 0.015 |
| N[C@]1(F)CC[C@H]2CCCC[C@@H]2[C@@H]1[C@H](O)Cl | 0.000 |
| N[C@]1(F)CC[C@H]2CCCC[C@H]2[C@@H]1[C@@H](O)Cl | 0.111 |
| N[C@]1(F)CC[C@H]2CCCC[C@@H]2[C@@H]1[C@@H](O)Cl | 0.002 |